Bond strengths, calculated (isolated molecules, 298.15 K, some bonds left out, from a machine-learned potential, ±0.5 kcal/mol):

**COc1ccc(O)o1**

bond	radicals formed	bond dissociation enthalpy (kcal/mol)
C-H	COc1c[c]c(O)o1 + hydrogen atom ([H])	120.7
C-O	COc1cc[c]o1 + hydroxyl radical ([OH])	117.3
C-H	[CH2]Oc1ccc(O)o1 + hydrogen atom ([H])	98.8
O-H	COc1ccc([O])o1 + hydrogen atom ([H])	60.6
C-O	methyl radical ([CH3]) + [O]c1ccc(O)o1	38.3

**CS(=O)(=O)c1ccc(-c2ccccc2)o1**

bond	radicals formed	bond dissociation enthalpy (kcal/mol)
C-C	CS(=O)(=O)c1cc[c]o1 + phenyl radical ([c]1ccccc1)	128.5
C-H	CS(=O)(=O)c1[c]cc(-c2ccccc2)o1 + hydrogen atom ([H])	121.6
C-H	CS(=O)(=O)c1c[c]c(-c2ccccc2)o1 + hydrogen atom ([H])	120.0
C-H	CS(=O)(=O)c1ccc(-c2cc[c]cc2)o1 + hydrogen atom ([H])	113.2
C-H	CS(=O)(=O)c1ccc(-c2c[c]ccc2)o1 + hydrogen atom ([H])	113.0
C-H	CS(=O)(=O)c1ccc(-c2[c]cccc2)o1 + hydrogen atom ([H])	112.9
C-H	[CH2]S(=O)(=O)c1ccc(-c2ccccc2)o1 + hydrogen atom ([H])	103.8
C-S	C[S](=O)=O + [c]1ccc(-c2ccccc2)o1	87.0
C-S	methyl radical ([CH3]) + O=[S](=O)c1ccc(-c2ccccc2)o1	72.9

**CS(=O)(=O)c1ccc(C#N)o1**

bond	radicals formed	bond dissociation enthalpy (kcal/mol)
C-C	CS(=O)(=O)c1cc[c]o1 + [C]#N	136.5
C-H	CS(=O)(=O)c1[c]cc(C#N)o1 + hydrogen atom ([H])	122.5
C-H	CS(=O)(=O)c1c[c]c(C#N)o1 + hydrogen atom ([H])	121.4
C-H	[CH2]S(=O)(=O)c1ccc(C#N)o1 + hydrogen atom ([H])	104.4
C-S	C[S](=O)=O + N#Cc1cc[c]o1	84.5
C-S	methyl radical ([CH3]) + N#Cc1ccc([S](=O)=O)o1	74.2

**CS(=O)(=O)c1ccc(F)o1**

bond	radicals formed	bond dissociation enthalpy (kcal/mol)
C-F	CS(=O)(=O)c1cc[c]o1 + fluorine atom ([F])	130.6
C-H	CS(=O)(=O)c1c[c]c(F)o1 + hydrogen atom ([H])	122.3
C-H	CS(=O)(=O)c1[c]cc(F)o1 + hydrogen atom ([H])	121.8
C-H	[CH2]S(=O)(=O)c1ccc(F)o1 + hydrogen atom ([H])	104.0
C-S	C[S](=O)=O + Fc1cc[c]o1	87.2
C-S	methyl radical ([CH3]) + O=[S](=O)c1ccc(F)o1	73.6

**CS(=O)(=O)c1ccc(S(C)(=O)=O)o1**

bond	radicals formed	bond dissociation enthalpy (kcal/mol)
C-H	CS(=O)(=O)c1[c]cc(S(C)(=O)=O)o1 + hydrogen atom ([H])	122.1
C-H	[CH2]S(=O)(=O)c1ccc(S(C)(=O)=O)o1 + hydrogen atom ([H])	104.5
C-S	C[S](=O)=O + CS(=O)(=O)c1cc[c]o1	85.5
C-S	methyl radical ([CH3]) + CS(=O)(=O)c1ccc([S](=O)=O)o1	74.5

**Cc1ccc(Br)o1**

bond	radicals formed	bond dissociation enthalpy (kcal/mol)
C-H	Cc1c[c]c(Br)o1 + hydrogen atom ([H])	120.9
C-H	Cc1[c]cc(Br)o1 + hydrogen atom ([H])	119.8
C-C	methyl radical ([CH3]) + Brc1cc[c]o1	113.8
C-H	[CH2]c1ccc(Br)o1 + hydrogen atom ([H])	86.7
C-Br	Cc1cc[c]o1 + bromine atom ([Br])	86.1

**Cc1ccc(C#N)o1**

bond	radicals formed	bond dissociation enthalpy (kcal/mol)
C-C	Cc1cc[c]o1 + [C]#N	139.4
C-H	Cc1c[c]c(C#N)o1 + hydrogen atom ([H])	120.8
C-H	Cc1[c]cc(C#N)o1 + hydrogen atom ([H])	120.6
C-C	methyl radical ([CH3]) + N#Cc1cc[c]o1	114.5
C-H	[CH2]c1ccc(C#N)o1 + hydrogen atom ([H])	87.1

**Cc1ccc(C(=O)O)o1**

bond	radicals formed	bond dissociation enthalpy (kcal/mol)
C-H	Cc1c[c]c(C(=O)O)o1 + hydrogen atom ([H])	120.6
C-H	Cc1[c]cc(C(=O)O)o1 + hydrogen atom ([H])	120.2
C-C	methyl radical ([CH3]) + O=C(O)c1cc[c]o1	113.7
C-C	Cc1cc[c]o1 + O=[C]O	113.5
O-H	Cc1ccc(C([O])=O)o1 + hydrogen atom ([H])	110.1
C-O	Cc1ccc([C]=O)o1 + hydroxyl radical ([OH])	108.2
C-H	[CH2]c1ccc(C(=O)O)o1 + hydrogen atom ([H])	86.8